Computed geometry (isolated molecules, Å, at the energy minimum):

39
C11H15F2N5O4S2
N -1.8971 -1.9411 3.5892
H 0.9596 -1.0943 -0.5056
H 0.5378 -0.4376 -3.8095
H 2.6582 1.4025 -0.7902
N 1.0015 -0.5595 -2.9177
C -1.1125 0.1936 -1.8450
H -4.3909 -0.4837 0.5469
H 0.6939 0.2434 1.5234
H -1.5886 1.1666 -1.7402
O -2.2508 1.0073 2.5747
C 0.2090 0.5389 0.5903
C 2.5188 0.3337 -0.6186
H 2.5740 0.7960 -3.3844
C 2.4240 -0.2484 -3.0695
H 2.9927 0.0957 0.3351
H 3.1185 -1.5330 -1.5055
H -1.5081 -0.3078 -2.7258
H 4.2047 -0.1943 -1.8707
N 0.1346 -0.8750 3.4790
H 2.8380 -0.8927 -3.8439
N -0.0115 -0.9268 4.7668
H -0.5556 2.3913 1.4904
N -3.6943 -0.5038 1.2718
C 0.1373 2.0563 0.7227
C 3.1563 -0.4701 -1.7523
O -1.5148 -0.6496 -0.7570
C 0.4027 0.3355 -1.9323
F 1.3781 2.5019 1.0649
H 0.6322 1.3818 -2.1733
F -0.1879 2.6815 -0.4379
O -0.8896 -2.6178 0.8119
H -3.9729 -0.8046 2.1913
C 1.0343 -0.0046 -0.5829
C -0.9829 -1.5439 1.3374
C -0.9308 -1.4444 2.8431
C -1.1427 -0.2398 0.5150
S -1.4452 -1.6582 5.1150
O -2.9572 1.6457 0.2696
S -2.5729 0.6596 1.2235

Structure: NS(=O)(=O)[C@@]1(C(=O)c2nnsn2)OC[C@@H]2NCCC[C@H]2[C@H]1C(F)F

39
C11H15F2N5O4S2
H 1.1748 -1.8927 -2.1829
C -0.6836 -2.9861 -2.2631
N -1.7062 2.3696 2.0290
O 2.1202 2.5696 -0.2157
C 0.1023 -1.6776 -2.2432
C -0.1147 -1.6816 0.2315
N -0.8844 -2.9167 0.2233
H -1.5352 -0.6201 1.4415
H 0.9428 -1.9620 0.3094
C 0.2698 1.1768 0.4484
H -1.8716 -2.6831 0.1761
C 0.4919 0.4635 -0.9107
C -0.4726 -0.8821 1.4599
S 3.1930 2.8122 3.9945
C 1.8631 2.4473 2.1030
C -0.5443 -3.7347 -0.9423
C 0.3160 1.3831 -2.1276
H 1.5559 0.2099 -0.9083
H -1.3662 -0.5932 -1.1116
H -0.9697 2.8114 2.5736
H -1.1719 -4.6249 -0.9293
H 0.4559 2.4373 -1.9177
C -0.3056 -0.8401 -1.0308
H -2.0878 1.5435 2.4656
O -2.3379 1.2875 -0.0583
F 1.2218 1.0157 -3.0768
N 3.1313 2.3507 2.4521
S -1.3225 2.1339 0.4788
H -0.2542 -1.4385 2.3666
H -0.3448 -3.6167 -3.0868
O -0.9988 3.3974 -0.0985
H -1.7407 -2.7676 -2.4399
H -0.0596 -1.1265 -3.1668
H 0.4893 -4.0665 -0.8140
C 1.4510 2.1408 0.6853
F -0.9123 1.2267 -2.6831
O 0.3279 0.3041 1.5442
N 1.5898 3.1426 4.1728
N 0.9878 2.8871 3.0518

Structure: NS(=O)(=O)[C@@]1(C(=O)c2nnsn2)OC[C@H]2NCCC[C@@H]2[C@H]1C(F)F

44
C13H23N3O3S2
S -2.0451 -0.8754 1.2260
H 0.2642 -1.8182 -1.3161
H 4.5636 0.2919 1.2434
H 1.6896 -2.4295 0.5029
O -2.0433 -0.0246 2.3789
C -1.0738 2.1180 -0.2643
C 0.6648 0.8572 1.3827
H 0.0384 1.1046 2.2370
C 3.2579 -1.1532 1.1168
S -2.2958 0.5712 -2.3110
H 3.2523 -1.3731 2.1856
H 1.9665 -1.0658 -0.5457
H -1.3985 -2.1693 -0.9187
H 1.1739 2.2549 -1.1800
H 0.9263 -1.0990 -5.2403
N -3.4216 -0.5486 0.4411
C -0.6889 -1.3563 -1.0717
H 0.8708 0.7321 -1.9945
C 0.3580 -0.9294 -4.3613
C 1.0582 1.1805 -1.0252
H -0.7059 2.3609 -2.4106
C 0.6918 -0.6959 1.2221
H 1.6209 1.3687 1.4520
C -0.0684 0.9882 0.0276
H -2.3126 2.8365 -1.8815
O -1.9978 -2.2984 1.3767
C 1.8860 -1.3532 0.4984
C -1.5162 2.1010 -1.7342
H -3.5679 -1.1444 -0.3605
C 0.5440 -1.4480 2.5466
N -1.0615 -0.5794 -2.2710
H 0.3953 -2.5146 2.3887
H 2.0153 0.8361 -0.6579
H -2.0606 1.9369 1.5376
H -0.2652 -1.0736 3.1605
H -3.4474 0.4452 0.2128
O 3.6798 0.1893 0.8878
C -0.5526 -0.5088 0.2036
N -2.2733 2.1280 0.5666
H 1.4670 -1.3083 3.1099
C -0.3338 -0.7659 -3.3850
H 3.9510 -1.8490 0.6365
H -2.7115 3.0385 0.5188
H -0.4935 3.0422 -0.1311

Structure: C#CN1C[C@@]2(S(N)(=O)=O)[C@@](C)(CCO)C[C@]2(C)[C@H](N)CS1